Enthalpies of isomers (calculated, gas phase, 298.15 K)

C12H12FNO3 (±1.1 kJ/mol):

isomer: enthalpy above the lowest of these (kJ/mol)
- O=C(Oc1cncc(F)c1)[C@H]1[C@H]2CCOC[C@H]21: 15.9
- O=C(Oc1cncc(F)c1)[C@@H]1[C@H]2CCOC[C@H]21: 0.0

C14H15N3O2 (±1.2 kJ/mol):

- N#Cc1cc(O)ccc1NC(=O)[C@]12CCC[C@@H]1CN2: 131.5
- N#Cc1cc(O)ccc1NC(=O)[C@]12CCC[C@H]1CN2: 0.0

C8H12O3 (±0.9 kJ/mol):

- CC/C=C\C(=O)COC(C)=O: 7.8
- CC/C=C/C(=O)COC(C)=O: 0.0

C5H10O4S (±1.9 kJ/mol):

- C[S@](=O)COCOCC=O: 235.7
- CCOC(=O)OC[S@](C)=O: 93.9
- CS[C@H](O)C(=O)OCCO: 51.0
- C[S@](=O)C[C@@H](O)CC(=O)O: 35.8
- COC(=O)CC(O)(O)SC: 0.0

C9H9FO2 (±2 kJ/mol):

- O=C[C@H](O)Cc1ccc(F)cc1: 75.3
- CC(=O)c1cccc(OCF)c1: 61.9
- COC(=O)Cc1cccc(F)c1: 24.4
- Cc1cccc(C(=O)OCF)c1: 0.0

C5H8O4S (±0.8 kJ/mol):

- COC(=O)/C=C\S(C)(=O)=O: 15.8
- COC(=O)/C=C/S(C)(=O)=O: 0.0

C10H12O3S (±3 kJ/mol):

- CS(=O)(=O)/C=C(/c1ccco1)C1CC1: 211.6
- C=Cc1cc(OC)ccc1S(C)(=O)=O: 101.6
- C=C(C)COS(=O)(=O)c1ccccc1: 62.0
- CS(=O)(=O)C/C=C/c1cccc(O)c1: 40.9
- COc1ccc(COC(=O)CS)cc1: 9.2
- COC(=O)c1cc(OC)cc(SC)c1: 0.0

C7H11BrO3S (±0.9 kJ/mol):

- CS(=O)(=O)[C@H]1CCC(=O)[C@@H](Br)C1: 9.3
- CS(=O)(=O)[C@H]1CCC(=O)[C@H](Br)C1: 0.0